# Calculated conformers (isolated molecules, atoms numbered as in the SMILES, hydrogens last, from a machine-learned potential, ±0.004 eV)

## CC(=O)[C@H](CC[C@@H]1CC[C@@H](F)CO1)c1ncnc(OC(F)(F)F)n1

conformer,shape,energy above the lowest (eV)
1,C1-C2-C4-C5 -150°; C2-C4-C5-C6 62°; C4-C5-C6-C7 58°; C5-C6-C7-C8 50°; C2-C4-C14-N15 -85°; C6 on C7 equatorial; F11 on C10 equatorial,0.000
2,C1-C2-C4-C5 -154°; C2-C4-C5-C6 82°; C4-C5-C6-C7 -68°; C5-C6-C7-C8 -168°; C2-C4-C14-N15 -87°,0.096
3,C1-C2-C4-C5 170°; C2-C4-C5-C6 -180°; C4-C5-C6-C7 -52°; C5-C6-C7-C8 -163°; C2-C4-C14-N15 -86°,0.143
4,C1-C2-C4-C5 -139°; C2-C4-C5-C6 68°; C4-C5-C6-C7 -177°; C5-C6-C7-C8 -60°; C2-C4-C14-N15 -70°,0.198
5,C1-C2-C4-C5 -180°; C2-C4-C5-C6 75°; C4-C5-C6-C7 -173°; C5-C6-C7-C8 71°; C2-C4-C14-N15 -140°,0.199

## CC(=O)[C@H](CC[C@H]1CCC[C@H](C#N)C1)[C@H]1CCC[C@@H](C(=O)O)C1

conformer,shape,energy above the lowest (eV)
1,C1-C2-C4-C5 -87°; C2-C4-C5-C6 -66°; C4-C5-C6-C7 -169°; C5-C6-C7-C8 175°; C2-C4-C15-C16 172°; C6 on C7 equatorial; C12 on C11 axial; C4 on C15 equatorial; C20 on C19 equatorial,0.000
2,C1-C2-C4-C5 -120°; C2-C4-C5-C6 60°; C4-C5-C6-C7 -178°; C5-C6-C7-C8 173°; C2-C4-C15-C16 -179°; C6 on C7 equatorial; C12 on C11 axial; C4 on C15 equatorial; C20 on C19 equatorial,0.001
3,C1-C2-C4-C5 -148°; C2-C4-C5-C6 69°; C4-C5-C6-C7 -179°; C5-C6-C7-C8 169°; C2-C4-C15-C16 72°; C6 on C7 equatorial; C12 on C11 axial; C4 on C15 equatorial; C20 on C19 equatorial,0.006
4,C1-C2-C4-C5 -120°; C2-C4-C5-C6 61°; C4-C5-C6-C7 -177°; C5-C6-C7-C8 -58°; C2-C4-C15-C16 -179°; C6 on C7 equatorial; C12 on C11 axial; C4 on C15 equatorial; C20 on C19 equatorial,0.038
5,C1-C2-C4-C5 -118°; C2-C4-C5-C6 58°; C4-C5-C6-C7 178°; C5-C6-C7-C8 -63°; C2-C4-C15-C16 179°; C6 on C7 equatorial; C12 on C11 axial; C4 on C15 equatorial; C20 on C19 equatorial,0.067

## CC(=O)[C@H](CC[C@H]1CCC[C@@H](C#N)C1)[C@H]1CCC[C@H](C(=O)O)C1

conformer,shape,energy above the lowest (eV)
1,C1-C2-C4-C5 -131°; C2-C4-C5-C6 68°; C4-C5-C6-C7 -176°; C5-C6-C7-C8 174°; C2-C4-C15-C16 -60°; C6 on C7 equatorial; C12 on C11 equatorial; C4 on C15 equatorial; C20 on C19 axial,0.000
2,C1-C2-C4-C5 -124°; C2-C4-C5-C6 59°; C4-C5-C6-C7 60°; C5-C6-C7-C8 58°; C2-C4-C15-C16 -180°; C6 on C7 equatorial; C12 on C11 equatorial; C4 on C15 equatorial; C20 on C19 axial,0.058
3,C1-C2-C4-C5 -92°; C2-C4-C5-C6 -70°; C4-C5-C6-C7 -178°; C5-C6-C7-C8 72°; C2-C4-C15-C16 175°; C6 on C7 axial; C12 on C11 axial; C4 on C15 equatorial; C20 on C19 axial,0.124
4,C1-C2-C4-C5 -127°; C2-C4-C5-C6 66°; C4-C5-C6-C7 58°; C5-C6-C7-C8 56°; C2-C4-C15-C16 -56°; C6 on C7 axial; C12 on C11 axial; C4 on C15 equatorial; C20 on C19 axial,0.143
5,C1-C2-C4-C5 -146°; C2-C4-C5-C6 65°; C4-C5-C6-C7 57°; C5-C6-C7-C8 55°; C2-C4-C15-C16 76°,0.230

## CC(=O)[C@H](CC[C@H]1CCC[C@@H](C#N)C1)[C@H]1CCC[C@@H](C(=O)O)C1

conformer,shape,energy above the lowest (eV)
1,C1-C2-C4-C5 -158°; C2-C4-C5-C6 69°; C4-C5-C6-C7 -171°; C5-C6-C7-C8 176°; C2-C4-C15-C16 56°,0.000
2,C1-C2-C4-C5 -148°; C2-C4-C5-C6 63°; C4-C5-C6-C7 57°; C5-C6-C7-C8 56°; C2-C4-C15-C16 71°,0.018
3,C1-C2-C4-C5 -149°; C2-C4-C5-C6 70°; C4-C5-C6-C7 180°; C5-C6-C7-C8 60°; C2-C4-C15-C16 73°,0.023
4,C1-C2-C4-C5 -148°; C2-C4-C5-C6 67°; C4-C5-C6-C7 59°; C5-C6-C7-C8 52°; C2-C4-C15-C16 72°,0.078
5,C1-C2-C4-C5 48°; C2-C4-C5-C6 55°; C4-C5-C6-C7 55°; C5-C6-C7-C8 57°; C2-C4-C15-C16 -54°,0.089

## CC(=O)[C@H](CC[C@@H]1CCC[C@H](C#N)C1)[C@H]1CCC[C@@H](C(=O)O)C1

conformer,shape,energy above the lowest (eV)
1,C1-C2-C4-C5 -147°; C2-C4-C5-C6 82°; C4-C5-C6-C7 -66°; C5-C6-C7-C8 -65°; C2-C4-C15-C16 74°; C6 on C7 equatorial; C12 on C11 equatorial; C4 on C15 equatorial; C20 on C19 equatorial,0.000
2,C1-C2-C4-C5 -150°; C2-C4-C5-C6 70°; C4-C5-C6-C7 -179°; C5-C6-C7-C8 -172°; C2-C4-C15-C16 73°; C6 on C7 equatorial; C12 on C11 equatorial; C4 on C15 equatorial; C20 on C19 equatorial,0.007
3,C1-C2-C4-C5 -129°; C2-C4-C5-C6 67°; C4-C5-C6-C7 177°; C5-C6-C7-C8 -172°; C2-C4-C15-C16 -59°; C6 on C7 equatorial; C12 on C11 equatorial; C4 on C15 equatorial; C20 on C19 equatorial,0.029
4,C1-C2-C4-C5 69°; C2-C4-C5-C6 55°; C4-C5-C6-C7 53°; C5-C6-C7-C8 179°; C2-C4-C15-C16 87°; C6 on C7 equatorial; C12 on C11 equatorial; C4 on C15 equatorial; C20 on C19 equatorial,0.069
5,C1-C2-C4-C5 77°; C2-C4-C5-C6 -80°; C4-C5-C6-C7 178°; C5-C6-C7-C8 -172°; C2-C4-C15-C16 -174°; C6 on C7 equatorial; C12 on C11 equatorial; C4 on C15 equatorial; C20 on C19 equatorial,0.126

## CC(=O)/C(CCO[C@H]1c2ccccc2[C@H]2[C@H]1CC[C@H]2C=O)=N/O

conformer,shape,energy above the lowest (eV)
1,C1-C2-C4-C5 170°; C2-C4-C5-C6 -67°; C4-C5-C6-O7 -50°; C5-C6-O7-C8 176°; C6-O7-C8-C9 76°,0.000
2,C1-C2-C4-C5 176°; C2-C4-C5-C6 -76°; C4-C5-C6-O7 -64°; C5-C6-O7-C8 170°; C6-O7-C8-C9 160°,0.023
3,C1-C2-C4-C5 178°; C2-C4-C5-C6 88°; C4-C5-C6-O7 -176°; C5-C6-O7-C8 75°; C6-O7-C8-C9 66°,0.033
4,C1-C2-C4-C5 170°; C2-C4-C5-C6 -65°; C4-C5-C6-O7 -47°; C5-C6-O7-C8 -75°; C6-O7-C8-C9 165°,0.086